# Computed conformers (isolated molecules, atoms numbered as in the SMILES, hydrogens last, from a machine-learned potential, ±0.4 kJ/mol)

## c1nnc(NC[C@@H]2CCO[C@H]3C[C@@H]4CC[C@@H]4[C@@H]3C2)[nH]1

conformer	shape	ΔE (kJ/mol)
1	N3-C4-N5-C6 120°; C4-N5-C6-C7 -49°; N5-C6-C7-C8 -59°	0.00
2	N3-C4-N5-C6 -6°; C4-N5-C6-C7 80°; N5-C6-C7-C8 -178°	2.03
3	N3-C4-N5-C6 138°; C4-N5-C6-C7 -178°; N5-C6-C7-C8 -63°	3.07
4	N3-C4-N5-C6 -9°; C4-N5-C6-C7 170°; N5-C6-C7-C8 -67°	5.25
5	N3-C4-N5-C6 -5°; C4-N5-C6-C7 76°; N5-C6-C7-C8 178°	6.06

## c1nnc(NC[C@@H]2CCO[C@H]3C[C@@H]4CC[C@@H]4[C@H]3C2)[nH]1

conformer	shape	ΔE (kJ/mol)
1	N3-C4-N5-C6 -8°; C4-N5-C6-C7 173°; N5-C6-C7-C8 -69°	0.00
2	N3-C4-N5-C6 10°; C4-N5-C6-C7 67°; N5-C6-C7-C8 -170°	1.95
3	N3-C4-N5-C6 -2°; C4-N5-C6-C7 77°; N5-C6-C7-C8 -170°	2.42
4	N3-C4-N5-C6 122°; C4-N5-C6-C7 176°; N5-C6-C7-C8 177°	2.75
5	N3-C4-N5-C6 -8°; C4-N5-C6-C7 174°; N5-C6-C7-C8 -67°	6.58

## CC(=O)N[C@@H]1NC(=O)[C@@H]1[S@@](C)=O

conformer	shape	ΔE (kJ/mol)
1	C1-C2-N4-C5 -177°; C2-N4-C5-N6 -63°; C7-C9-S10-C11 86°; hydrogen bond N4-H···O12 2.18 Å	0.00
2	C1-C2-N4-C5 -173°; C2-N4-C5-N6 -65°; C7-C9-S10-C11 87°; hydrogen bond N4-H···O12 2.18 Å	0.05
3	C1-C2-N4-C5 -173°; C2-N4-C5-N6 -65°; C7-C9-S10-C11 86°; hydrogen bond N4-H···O12 2.18 Å	0.26
4	C1-C2-N4-C5 -175°; C2-N4-C5-N6 -64°; C7-C9-S10-C11 86°; hydrogen bond N4-H···O12 2.19 Å	0.74
5	C1-C2-N4-C5 172°; C2-N4-C5-N6 -90°; C7-C9-S10-C11 -175°; hydrogen bond N4-H···O12 1.95 Å	2.79

## CC(=O)N[C@@H]1NC(=O)[C@@H]1[S@](C)=O

conformer	shape	ΔE (kJ/mol)
1	C1-C2-N4-C5 176°; C2-N4-C5-N6 -115°; C7-C9-S10-C11 64°; hydrogen bond N4-H···O12 2.07 Å	0.00
2	C1-C2-N4-C5 -180°; C2-N4-C5-N6 -113°; C7-C9-S10-C11 64°; hydrogen bond N4-H···O12 2.07 Å	0.26
3	C1-C2-N4-C5 -176°; C2-N4-C5-N6 -67°; C7-C9-S10-C11 -30°; hydrogen bond N4-H···O12 1.93 Å	4.62
4	C1-C2-N4-C5 -172°; C2-N4-C5-N6 -69°; C7-C9-S10-C11 -31°; hydrogen bond N4-H···O12 1.93 Å	4.74

## CC(=O)N[C@@H]1NC(=O)[C@H]1[S@@](C)=O

conformer	shape	ΔE (kJ/mol)
1	C1-C2-N4-C5 178°; C2-N4-C5-N6 -77°; C7-C9-S10-C11 -66°	0.00
2	C1-C2-N4-C5 180°; C2-N4-C5-N6 62°; C7-C9-S10-C11 -64°	1.57
3	C1-C2-N4-C5 -174°; C2-N4-C5-N6 172°; C7-C9-S10-C11 -67°	2.15
4	C1-C2-N4-C5 -9°; C2-N4-C5-N6 -112°; C7-C9-S10-C11 -63°	6.85
5	C1-C2-N4-C5 177°; C2-N4-C5-N6 59°; C7-C9-S10-C11 30°	8.06

## N#C[C@@H](CCc1ccccc1)c1ccc(N)cc1

conformer	shape	ΔE (kJ/mol)
1	C2-C3-C4-C5 -58°; C3-C4-C5-C6 -60°; C4-C5-C6-C7 102°; C2-C3-C12-C13 -41°; C14-C15-N16-H31 -157°	0.00
2	C2-C3-C4-C5 -177°; C3-C4-C5-C6 60°; C4-C5-C6-C7 61°; C2-C3-C12-C13 121°; C14-C15-N16-H31 -26°	1.39
3	C2-C3-C4-C5 64°; C3-C4-C5-C6 -180°; C4-C5-C6-C7 -91°; C2-C3-C12-C13 -23°; C14-C15-N16-H31 156°	3.59
4	C2-C3-C4-C5 63°; C3-C4-C5-C6 178°; C4-C5-C6-C7 94°; C2-C3-C12-C13 161°; C14-C15-N16-H31 158°	3.92
5	C2-C3-C4-C5 48°; C3-C4-C5-C6 59°; C4-C5-C6-C7 58°; C2-C3-C12-C13 167°; C14-C15-N16-H31 156°	5.36